**Conformers (computed, gas phase, atoms numbered as in the SMILES, hydrogens last, from a machine-learned potential, ±0.004 eV)**

C[C@H]([C@@H]1CCc2ncnnc2C1)[C@H]1CC[C@@H](CO)N1

| conformer | shape | relative energy (eV) |
| --- | --- | --- |
| 1 | C1-C2-C3-C4 58°; C1-C2-C13-C14 179°; C15-C16-C17-O18 62°; C16-C17-O18-H40 -72° | 0.000 |
| 2 | C1-C2-C3-C4 179°; C1-C2-C13-C14 -61°; C15-C16-C17-O18 179°; C16-C17-O18-H40 -39° | 0.012 |
| 3 | C1-C2-C3-C4 -177°; C1-C2-C13-C14 -60°; C15-C16-C17-O18 -180°; C16-C17-O18-H40 -39° | 0.014 |
| 4 | C1-C2-C3-C4 60°; C1-C2-C13-C14 -75°; C15-C16-C17-O18 -179°; C16-C17-O18-H40 -40° | 0.026 |
| 5 | C1-C2-C3-C4 -176°; C1-C2-C13-C14 -57°; C15-C16-C17-O18 60°; C16-C17-O18-H40 173° | 0.034 |

C[C@H]([C@H]1CCc2nnccc2C1)N1CCC[C@H]2CCOCCC[C@H]21

| conformer | shape | relative energy (eV) |
| --- | --- | --- |
| 1 | C1-C2-C3-C4 67°; C1-C2-N13-C14 60°; C2 on N13 equatorial; C18 on C17 axial; C23 on C24 equatorial | 0.000 |
| 2 | C1-C2-C3-C4 173°; C1-C2-N13-C14 54°; C2 on N13 equatorial; C18 on C17 axial; C23 on C24 equatorial | 0.247 |
| 3 | C1-C2-C3-C4 68°; C1-C2-N13-C14 58°; C2 on N13 axial; C18 on C17 equatorial; C23 on C24 axial | 0.345 |
| 4 | C1-C2-C3-C4 -61°; C1-C2-N13-C14 -65°; C2 on N13 axial; C18 on C17 equatorial; C23 on C24 axial | 0.349 |

C[C@H]([C@H]1CCc2nnccc2C1)N1CCC[C@@H]2CCOCCC[C@@H]21

| conformer | shape | relative energy (eV) |
| --- | --- | --- |
| 1 | C1-C2-C3-C4 53°; C1-C2-N13-C14 21°; C2 on N13 equatorial; C18 on C17 equatorial; C23 on C24 axial | 0.000 |
| 2 | C1-C2-C3-C4 159°; C1-C2-N13-C14 24°; C2 on N13 equatorial; C18 on C17 equatorial; C23 on C24 axial | 0.026 |
| 3 | C1-C2-C3-C4 54°; C1-C2-N13-C14 -77° | 0.100 |
| 4 | C1-C2-C3-C4 52°; C1-C2-N13-C14 -88°; C2 on N13 axial; C18 on C17 equatorial; C23 on C24 axial | 0.125 |
| 5 | C1-C2-C3-C4 165°; C1-C2-N13-C14 -91° | 0.256 |